# Computed conformers (isolated molecules, atoms numbered as in the SMILES, hydrogens last, machine-learned potential, ±0.004 eV)

## CC(=O)O[C@@H]1CCC[C@H]1C(C)=O

conformer,shape,energy above the lowest (eV)
1,C1-C2-O4-C5 -180°; C2-O4-C5-C6 -172°; C8-C9-C10-C11 -122°,0.000
2,C1-C2-O4-C5 177°; C2-O4-C5-C6 -175°; C8-C9-C10-C11 -105°,0.012
3,C1-C2-O4-C5 179°; C2-O4-C5-C6 -81°; C8-C9-C10-C11 -77°,0.073
4,C1-C2-O4-C5 -180°; C2-O4-C5-C6 -80°; C8-C9-C10-C11 -175°,0.079
5,C1-C2-O4-C5 -178°; C2-O4-C5-C6 -77°; C8-C9-C10-C11 -67°,0.094

## CC(=O)O[C@@H]1CCC[C@@H]1C(N)=O

conformer,shape,energy above the lowest (eV)
1,C1-C2-O4-C5 178°; C2-O4-C5-C6 -177°; C8-C9-C10-N11 150°; C9-C10-N11-H24 179°,0.000
2,C1-C2-O4-C5 176°; C2-O4-C5-C6 -136°; C8-C9-C10-N11 -162°; C9-C10-N11-H24 23°; hydrogen bond N11-H···O3 2.13 Å,0.013
3,C1-C2-O4-C5 178°; C2-O4-C5-C6 -78°; C8-C9-C10-N11 160°; C9-C10-N11-H24 168°,0.075
4,C1-C2-O4-C5 180°; C2-O4-C5-C6 -88°; C8-C9-C10-N11 177°; C9-C10-N11-H24 15°,0.078
5,C1-C2-O4-C5 -176°; C2-O4-C5-C6 -85°; C8-C9-C10-N11 15°; C9-C10-N11-H24 -177°,0.088

## CC(=O)O[C@@H]1CCC[C@H]1C(N)=O

conformer,shape,energy above the lowest (eV)
1,C1-C2-O4-C5 178°; C2-O4-C5-C6 -171°; C8-C9-C10-N11 -168°; C9-C10-N11-H24 -11°; hydrogen bond N11-H···O3 2.04 Å,0.000
2,C1-C2-O4-C5 178°; C2-O4-C5-C6 -167°; C8-C9-C10-N11 -178°; C9-C10-N11-H24 -5°; hydrogen bond N11-H···O3 2.00 Å,0.024
3,C1-C2-O4-C5 180°; C2-O4-C5-C6 -82°; C8-C9-C10-N11 -148°; C9-C10-N11-H24 -173°,0.195
4,C1-C2-O4-C5 -177°; C2-O4-C5-C6 66°; C8-C9-C10-N11 -91°; C9-C10-N11-H24 170°,0.251